Calculated heats of reaction (gas phase, 298.15 K, from a machine-learned potential, ±0.5 kcal/mol)

reaction,type,heat of reaction (kcal/mol)
NCC=C=O + chlorine (ClCl) ⇌ NC(Cl)C=C=O + hydrogen chloride (Cl),chlorination of a saturated carbon,-34.5
NCC=C=O + methane (C) ⇌ CC=C=O + methylamine (CN),exchange of groups with methane,5.1
NCC=C=O + methane (C) ⇌ ketene (C=C=O) + ethylamine (CCN),exchange of groups with methane,1.5
O=C=CC(=O)O + methanol (CO) ⇌ COC(=O)C=C=O + water (O),esterification with methanol,-4.9
O=C=CC(=O)O + methane (C) ⇌ CC=C=O + formic acid (O=CO),exchange of groups with methane,13.8
O=C=CC(=O)O ⇌ ketene (C=C=O) + carbon dioxide (O=C=O),loss of carbon dioxide,-4.4
O=C=CC(=O)O + methane (C) ⇌ ketene (C=C=O) + acetic acid (CC(=O)O),exchange of groups with methane,4.7